Proton affinities, computed (isolated molecules, 298.15 K, machine-learned potential, ±0.02 eV)

**O=[N+]([O-])c1ncccc1C(F)(F)F**

| ion formed | atom | proton affinity (eV) |
| --- | --- | --- |
| O=[N+]([O-])c1[nH+]cccc1C(F)(F)F | N | 8.680 |

**O=[N+]([O-])c1ncccc1F**

| ion formed | atom | proton affinity (eV) |
| --- | --- | --- |
| O=[N+]([O-])c1[nH+]cccc1F | N | 8.807 |